## Bonds broken and formed (computed, gas phase, 298.15 K, bond dissociation enthalpies in kcal/mol, machine-learned potential, ±0.6 kcal/mol)

COC(=O)C=C(C)c1ccccc1 + hydrogen bromide, Br -> CC(=CBr)c1ccccc1 + methyl formate, COC=O
Broken: C-C in COC(=O)C=C(C)c1ccccc1 105.7, Br-H in hydrogen bromide, Br 87.2
Formed: C-Br in CC(=CBr)c1ccccc1 81.0, C-H in methyl formate, COC=O 99.4
ΔH = 192.9 - 180.4 = 12.5 kcal/mol